Reaction thermochemistry, calculated (isolated molecules, 298.15 K, ±0.6 kcal/mol)

| reaction | type | heat of reaction (kcal/mol) | ΔG (kcal/mol) |
| --- | --- | --- | --- |
| O=C1C=CCN1C1CC1 + Cl ⇌ O=C1CC(Cl)CN1C1CC1 | reverse of the loss of hydrogen chloride | -12.0 | -1.1 |
| CCCN1CC(Cl)CC1=O ⇌ O=C1CC(Cl)CN1C1CC1 + [H][H] | reverse of the opening of the three-membered ring with hydrogen | 38.0 | 30.2 |
| CC(C)N1CC(Cl)CC1=O ⇌ O=C1CC(Cl)CN1C1CC1 + [H][H] | reverse of the opening of the three-membered ring with hydrogen | 39.7 | 31.8 |
| O=C1CC=CN1C1CC1 + Cl ⇌ O=C1CC(Cl)CN1C1CC1 | reverse of the loss of hydrogen chloride | -12.4 | -1.4 |
| O=C1C(Cl)C(Cl)CN1Cc1ccccc1 + Cl ⇌ O=C1CC(Cl)CN1Cc1ccccc1 + ClCl | reverse of the chlorination of a saturated carbon | 25.4 | 24.7 |
| O=C1CC(Cl)CN1Cc1ccccc1Cl + Cl ⇌ O=C1CC(Cl)CN1Cc1ccccc1 + ClCl | reverse of the chlorination of the aromatic ring | 29.6 | 28.7 |
| O=C1CC(O)CN1Cc1ccccc1 + Cl ⇌ O=C1CC(Cl)CN1Cc1ccccc1 + O | reverse of the exchange of chlorine for hydroxyl | -4.1 | -4.5 |
| O=C1CC(Cl)(Cl)CN1Cc1ccccc1 + Cl ⇌ O=C1CC(Cl)CN1Cc1ccccc1 + ClCl | reverse of the chlorination of a saturated carbon | 26.7 | 25.8 |
| O=C1CC(Cl)(Cl)CN1O + Cl ⇌ O=C1CC(Cl)CN1O + ClCl | reverse of the chlorination of a saturated carbon | 25.7 | 25.0 |
| O=C1CC(O)CN1O + Cl ⇌ O=C1CC(Cl)CN1O + O | reverse of the exchange of chlorine for hydroxyl | -3.3 | -3.9 |
| O=C1C=CCN1O + Cl ⇌ O=C1CC(Cl)CN1O | reverse of the loss of hydrogen chloride | -12.4 | -1.9 |
| O=C1CC=CN1O + Cl ⇌ O=C1CC(Cl)CN1O | reverse of the loss of hydrogen chloride | -14.0 | -3.0 |
| O=C1CC(Cl)C(Cl)N1S + Cl ⇌ O=C1CC(Cl)CN1S + ClCl | reverse of the chlorination of a saturated carbon | 30.4 | 29.5 |
| O=C1CC(O)CN1S + Cl ⇌ O=C1CC(Cl)CN1S + O | reverse of the exchange of chlorine for hydroxyl | -3.9 | -4.4 |
| O=C1C(Cl)C(Cl)CN1S + Cl ⇌ O=C1CC(Cl)CN1S + ClCl | reverse of the chlorination of a saturated carbon | 26.2 | 25.5 |
| O=C1C=CCN1S + Cl ⇌ O=C1CC(Cl)CN1S | reverse of the loss of hydrogen chloride | -11.0 | -0.4 |
| O=C1C=CCN1c1ccccc1 + Cl ⇌ O=C1CC(Cl)CN1c1ccccc1 | reverse of the loss of hydrogen chloride | -11.0 | -0.2 |
| O=C1CC(O)CN1c1ccccc1 + Cl ⇌ O=C1CC(Cl)CN1c1ccccc1 + O | reverse of the exchange of chlorine for hydroxyl | -4.0 | -4.4 |
| O=C1C(Cl)C(Cl)CN1c1ccccc1 + Cl ⇌ O=C1CC(Cl)CN1c1ccccc1 + ClCl | reverse of the chlorination of a saturated carbon | 26.4 | 25.6 |
| O=C1CC(Cl)CN1c1ccccc1[N+](=O)[O-] + O ⇌ O=C1CC(Cl)CN1c1ccccc1 + O[N+](=O)[O-] | reverse of the nitration of the aromatic ring with nitric acid | 26.3 | 24.6 |
| O=C1CC(F)(Cl)CN1Br + Cl ⇌ O=C1CC(F)CN1Br + ClCl | reverse of the chlorination of a saturated carbon | 29.6 | 28.9 |
| O=C1CC(F)C(Cl)N1Br + Cl ⇌ O=C1CC(F)CN1Br + ClCl | reverse of the chlorination of a saturated carbon | 30.9 | 30.1 |